Reaction thermochemistry, computed (isolated molecules, 298.15 K, machine-learned potential, ±3 kJ/mol)

| reaction | type | reaction enthalpy (kJ/mol) | ΔG (kJ/mol) | log10 K |
| --- | --- | --- | --- | --- |
| C#CCC(=O)OCC=O + methylamine, CN = C#CCC(=O)OCC=NC + water, O | imine formation with methylamine | -22.8 | -18.9 | 3.3 |
| C#CCC(=O)OCC=O + water, O = C#CCC(=O)OCC(O)O | hydration of the carbonyl group | -40.5 | 7.9 | -1.4 |
| C#CCC(=O)OCC=O + hydrogen, [H][H] = C=CCC(=O)OCC=O | hydrogenation of the C#C bond to C=C | -178.0 | -141.2 | 24.7 |
| C#CCC(=O)OCC=O + methane, C = propyne, C#CC + CC(=O)OCC=O | exchange of groups with methane | -6.6 | -13.8 | 2.4 |
| CNC(C)c1conn1 + methane, C = ethane, CC + CNCc1conn1 | exchange of groups with methane | 24.2 | 19.7 | -3.5 |
| CNC(C)c1conn1 + chlorine, ClCl = CC(NCCl)c1conn1 + hydrogen chloride, Cl | chlorination of a saturated carbon | -138.7 | -135.1 | 23.7 |
| CNC(C)c1conn1 + nitric acid, O[N+](=O)[O-] = CNC(C)c1nnoc1[N+](=O)[O-] + water, O | nitration of the aromatic ring with nitric acid | -77.6 | -71.0 | 12.4 |
| CNC(C)c1conn1 + chlorine, ClCl = CNC(C)c1nnoc1Cl + hydrogen chloride, Cl | chlorination of the aromatic ring | -104.9 | -102.4 | 17.9 |
| N#CC(N)C(=O)NCN + methane, C = acetonitrile, CC#N + NCNC(=O)CN | exchange of groups with methane | -7.8 | -13.6 | 2.4 |
| N#CC(N)C(=O)NCN + methane, C = hydrogen cyanide, C#N + CC(N)C(=O)NCN | exchange of groups with methane | 13.2 | 11.9 | -2.1 |
| N#CC(N)C(=O)NCN + chlorine, ClCl = N#CC(N)(Cl)C(=O)NCN + hydrogen chloride, Cl | chlorination of a saturated carbon | -112.7 | -111.2 | 19.5 |
| N#CC(N)C(=O)NCN + water, O = N#CC(N)C(=O)O + NCN | hydrolysis of the C(=O)-N bond | 41.3 | 36.3 | -6.4 |
| C#CC=CCC(=O)O + methylamine, CN = C#CC=CCC(=O)NC + water, O | condensation of the acid with methylamine | -31.3 | -27.6 | 4.8 |
| C#CC=CCC(=O)O + water, O = C#CCC(O)CC(=O)O | addition of water to the C=C bond | -48.2 | 1.2 | -0.2 |
| C#CC=CCC(=O)O + hydrogen chloride, Cl = C#CC(Cl)CCC(=O)O | addition of hydrogen chloride to the C=C bond | -44.3 | 2.2 | -0.4 |
| C#CC=CCC(=O)O + methanol, CO = C#CC=CCC(=O)OC + water, O | esterification with methanol | -20.6 | -15.2 | 2.7 |